Electron affinities of radicals (computed, isolated molecules, 298.15 K, machine-learned potential, ±0.5 kcal/mol)

radical: anion, electron affinity (kcal/mol)
CC(C)C1CCC(=O)[C](CO)C1: CC(C)C1CCC(=O)[C-](CO)C1, 46.2
CPCC[O]: CPCC[O-], 48.5
CC(C)C1C[CH]C(=O)C(CO)C1: CC(C)C1C[CH-]C(=O)C(CO)C1, 49.4
CC(C)C1CCC(=O)C(C[O])C1: CC(C)C1CCC(=O)C(C[O-])C1, 51.6